Computed electron affinities of radicals (gas phase, 298.15 K, ±2 kJ/mol):

| radical | anion | electron affinity (kJ/mol) |
| --- | --- | --- |
| C=C[C](OC(C)=O)S(C)=O | C=C[C-](OC(C)=O)S(C)=O | 178 |
| [CH2]C(=O)OC(C=C)S(C)=O | C=CC(OC([CH2-])=O)S(C)=O | 242 |
| [CH2]S(=O)C(C=C)OC(C)=O | C=CC(OC(C)=O)S([CH2-])=O | 205 |
| N#C[C](NC(=O)c1ccccc1)C(F)(F)F | N#C[C-](NC(=O)c1ccccc1)C(F)(F)F | 282 |
| N#CC([N]C(=O)c1ccccc1)C(F)(F)F | N#CC([N-]C(=O)c1ccccc1)C(F)(F)F | 392 |
| Cc1cccc2c1CCC(C(=O)C([NH])=O)(N(C)C)C2 | Cc1cccc2c1CCC(C(=O)C([NH-])=O)(N(C)C)C2 | 319 |